Relaxed molecules, computed positions (Å). Atoms in the order of the SMILES, hydrogens last

atom,x (Å),y (Å),z (Å)
C1,-0.077,-3.277,0.946
C2,-0.931,-2.453,0.736
C3,-1.940,-1.427,0.493
C4,-1.389,-0.016,0.667
O5,-1.976,0.797,1.346
C6,-0.136,0.300,-0.064
C7,0.383,1.527,0.004
C8,1.624,1.930,-0.697
O9,2.175,0.875,-1.385
Br10,1.140,3.416,-1.939
H11,0.666,-4.011,1.131
H12,-2.786,-1.541,1.167
H13,-2.307,-1.515,-0.532
H14,0.338,-0.478,-0.645
H15,-0.105,2.287,0.599
H16,2.329,2.420,-0.027
H17,2.990,1.168,-1.800

SMILES: C#CCC(=O)/C=C/[C@@H](O)Br

---

atom,x (Å),y (Å),z (Å)
O1,0.308,2.373,2.801
C2,1.018,1.825,1.997
C3,0.481,0.921,0.899
C4,-0.431,1.686,-0.016
C5,-1.765,1.680,-0.039
C6,-2.709,0.890,0.784
C7,-2.748,0.979,2.249
O8,-2.204,-0.174,1.594
O9,1.633,0.465,0.205
C10,1.483,-0.603,-0.638
C11,2.610,-0.927,-1.393
C12,2.571,-2.003,-2.264
C13,1.410,-2.765,-2.392
C14,0.295,-2.433,-1.638
C15,0.317,-1.352,-0.757
H16,2.116,1.934,2.012
H17,-0.043,0.101,1.390
H18,0.091,2.335,-0.710
H19,-2.251,2.327,-0.759
H20,-3.637,0.640,0.282
H21,-3.683,0.802,2.762
H22,-2.015,1.605,2.741
H23,3.501,-0.326,-1.280
H24,3.448,-2.249,-2.845
H25,1.380,-3.603,-3.073
H26,-0.611,-3.016,-1.727
H27,-0.565,-1.116,-0.183

SMILES: O=C[C@@H](/C=C\[C@@H]1CO1)Oc1ccccc1

---

atom,x (Å),y (Å),z (Å)
F1,2.872,-0.759,-1.887
C2,2.596,-0.537,-0.532
C3,1.871,-1.750,0.010
C4,0.465,-1.604,-0.577
C5,0.196,-0.080,-0.609
C6,-0.782,0.354,0.460
C7,-1.241,1.831,0.503
C8,-2.642,1.333,0.918
C9,-2.270,-0.046,0.331
C10,1.581,0.584,-0.420
H11,3.550,-0.326,-0.052
H12,1.847,-1.680,1.100
H13,2.369,-2.678,-0.262
H14,0.448,-2.013,-1.586
H15,-0.287,-2.134,0.006
H16,-0.222,0.202,-1.577
H17,-0.408,0.057,1.447
H18,-1.257,2.247,-0.506
H19,-0.720,2.521,1.163
H20,-3.509,1.847,0.508
H21,-2.736,1.286,2.001
H22,-2.615,-0.938,0.849
H23,-2.551,-0.113,-0.722
H24,1.790,1.371,-1.143
H25,1.653,1.023,0.577

SMILES: F[C@@H]1CC[C@@H](C2CCC2)C1